## Computed conformers of C=C[C@H](N/C=C\C)C(C)=O (isolated molecules, atoms numbered as in the SMILES, hydrogens last, ±0.1 kcal/mol)

| conformer | shape | ΔE (kcal/mol) |
| --- | --- | --- |
| 1 | C1-C2-C3-N4 -126°; C2-C3-N4-C5 49°; C3-N4-C5-C6 -150°; C2-C3-C8-C9 -78° | 0.00 |
| 2 | C1-C2-C3-N4 15°; C2-C3-N4-C5 59°; C3-N4-C5-C6 -154°; C2-C3-C8-C9 -74° | 0.56 |
| 3 | C1-C2-C3-N4 13°; C2-C3-N4-C5 173°; C3-N4-C5-C6 -157°; C2-C3-C8-C9 86° | 1.14 |
| 4 | C1-C2-C3-N4 -132°; C2-C3-N4-C5 173°; C3-N4-C5-C6 -157°; C2-C3-C8-C9 78° | 1.71 |
| 5 | C1-C2-C3-N4 -8°; C2-C3-N4-C5 -64°; C3-N4-C5-C6 160°; C2-C3-C8-C9 170° | 2.12 |